Conformers, computed (gas phase, atoms numbered as in the SMILES, hydrogens last, machine-learned potential, ±0.4 kJ/mol)

Cc1ccc(CCN=[N+]=[N-])cc1:

conformer	shape	energy above the lowest (kJ/mol)
1	C4-C5-C6-C7 -94°; C5-C6-C7-N8 63°; C6-C7-N8-N9 -90°	0.00
2	C4-C5-C6-C7 -95°; C5-C6-C7-N8 -179°; C6-C7-N8-N9 -69°	1.95
3	C4-C5-C6-C7 -88°; C5-C6-C7-N8 180°; C6-C7-N8-N9 179°	3.10
4	C4-C5-C6-C7 91°; C5-C6-C7-N8 -68°; C6-C7-N8-N9 154°	4.16
5	C4-C5-C6-C7 90°; C5-C6-C7-N8 68°; C6-C7-N8-N9 -170°	4.23

CN(C)CC(C)(C)C1CC1:

conformer	shape	energy above the lowest (kJ/mol)
1	C1-N2-C4-C5 127°; N2-C4-C5-C6 -63°; C4-C5-C8-C9 153°	0.00
2	C1-N2-C4-C5 107°; N2-C4-C5-C6 62°; C4-C5-C8-C9 -81°	1.32
3	C1-N2-C4-C5 100°; N2-C4-C5-C6 178°; C4-C5-C8-C9 166°	1.68
4	C1-N2-C4-C5 135°; N2-C4-C5-C6 173°; C4-C5-C8-C9 45°	7.02

NS(=O)(=O)c1cnon1:

conformer	shape	energy above the lowest (kJ/mol)
1	H10-N1-S2-O3 179°; N1-S2-C5-C6 180°	0.00
2	H10-N1-S2-O3 -2°; N1-S2-C5-C6 139°	5.80
3	H10-N1-S2-O3 3°; N1-S2-C5-C6 -112°	5.95